A distorted molecule, computed positions (Å) and forces (meV/Å, ±9). Atoms in the order of the SMILES, hydrogens last

COCC[C@H](C=O)CN

Energy above the relaxed shape: 4189 meV

atom	x (Å)	y (Å)	z (Å)	Fx (meV/Å)	Fy (meV/Å)	Fz (meV/Å)
C1	-2.375	1.347	1.846	2991	4645	-4173
O2	-1.552	0.985	0.422	-2020	2699	4288
C3	-1.316	-0.325	0.428	-2142	-3568	-3915
C4	-0.417	-0.615	-0.871	-9158	-2594	161
C5	0.671	0.209	-0.921	5125	874	879
C6	1.329	0.066	-2.198	4486	-3387	-2910
O7	2.479	-0.501	-2.326	-3749	2281	249
C8	1.612	-0.048	0.243	1215	5431	239
N9	1.936	-1.376	0.356	-6286	543	5345
H10	-1.853	1.128	2.750	424	-436	160
H11	-2.596	2.509	1.675	1085	-2400	700
H12	-3.275	0.966	1.636	-3138	-2284	-117
H13	-0.764	-0.754	1.168	1419	-559	2946
H14	-2.356	-1.058	0.380	2443	1934	-111
H15	-1.184	-0.253	-1.656	1176	-978	502
H16	-0.405	-1.724	-0.872	927	760	-492
H17	0.379	1.190	-0.927	-1061	2679	481
H18	0.743	0.247	-3.155	513	223	1027
H19	1.168	0.403	1.157	-109	-776	-421
H20	2.551	0.703	0.131	-1585	-1564	-117
H21	2.380	-1.501	1.189	1374	-858	2622
H22	2.481	-1.567	-0.296	6070	-2664	-7343